**Computed geometry of O=S(=O)(c1cnc(C(F)F)[nH]1)[C@@H]1CCCN1, C8H11F2N3O2S (isolated molecules, Å, at the energy minimum)**

27
C8H11F2N3O2S
C 0.938 -2.155 0.114
H 2.589 -1.098 -0.625
F 0.513 2.141 3.569
H -2.323 1.922 -1.048
N -1.920 1.897 1.063
F -0.673 0.317 3.623
H -1.110 -2.853 -0.179
H 1.172 1.111 1.106
O 1.970 1.706 -1.621
H 1.304 -3.103 -0.294
H -1.489 2.138 3.672
C 0.908 -0.671 -1.739
N 1.594 -0.993 -0.500
H -0.964 -1.181 0.369
C -0.519 -1.945 -0.268
O -0.127 1.433 -2.949
C -0.278 1.440 -0.396
C -1.606 1.764 -0.262
C -0.798 1.647 1.707
H -0.334 -2.294 -2.396
H 1.490 -0.866 -2.645
H 1.101 -2.155 1.190
H -1.256 -0.842 -2.033
C -0.675 1.606 3.189
C -0.414 -1.450 -1.712
N 0.227 1.373 0.875
S 0.679 1.112 -1.810

Rotational constants (GHz): 0.741, 0.364, 0.313